Calculated reaction enthalpies from bond strengths (gas phase, 298.15 K, bond dissociation enthalpies in kJ/mol, ±1.9 kJ/mol):

CC(O)=CC1CC1 + Cl (hydrogen chloride) -> OC(Cl)=CC1CC1 + C (methane): ΔH 32.5 kJ/mol
  broken: C-C in CC(O)=CC1CC1 436.7, Cl-H in Cl (hydrogen chloride) 431.1
  formed: C-Cl in OC(Cl)=CC1CC1 397.3, C-H in C (methane) 438.0